## Calculated conformers (gas phase, atoms numbered as in the SMILES, hydrogens last, ±0.4 kJ/mol)

### C[C@H]1CC[C@H](CCO)[C@@H](N)[C@@H]1NO

conformer	shape	energy above the lowest (kJ/mol)
1	C4-C5-C6-C7 -79°; C5-C6-C7-O8 -83°; C6-C7-O8-H27 26°; C5-C9-N10-H29 47°; C9-C11-N12-O13 -79°; C1 on C2 equatorial; C6 on C5 equatorial; N10 on C9 equatorial; N12 on C11 equatorial; hydrogen bond O8-H···N10 1.91 Å	0.0
2	C4-C5-C6-C7 58°; C5-C6-C7-O8 55°; C6-C7-O8-H27 65°; C5-C9-N10-H29 -77°; C9-C11-N12-O13 -61°; C1 on C2 equatorial; C6 on C5 equatorial; N10 on C9 equatorial; N12 on C11 equatorial; hydrogen bond N12-H···N10 2.29 Å	11.8
3	C4-C5-C6-C7 -70°; C5-C6-C7-O8 -79°; C6-C7-O8-H27 -179°; C5-C9-N10-H29 46°; C9-C11-N12-O13 74°; C1 on C2 equatorial; C6 on C5 equatorial; N10 on C9 equatorial; N12 on C11 equatorial; hydrogen bond N10-H···O8 2.19 Å; hydrogen bond O13-H···N10 1.90 Å	12.7
4	C4-C5-C6-C7 60°; C5-C6-C7-O8 176°; C6-C7-O8-H27 -59°; C5-C9-N10-H29 163°; C9-C11-N12-O13 -78°; C1 on C2 equatorial; C6 on C5 equatorial; N10 on C9 equatorial; N12 on C11 equatorial	12.8
5	C4-C5-C6-C7 176°; C5-C6-C7-O8 -42°; C6-C7-O8-H27 70°; C5-C9-N10-H29 -97°; C9-C11-N12-O13 79°; C1 on C2 equatorial; C6 on C5 equatorial; N10 on C9 equatorial; N12 on C11 equatorial; hydrogen bond O8-H···N10 2.04 Å; hydrogen bond N10-H···O13 1.99 Å	16.2

### CC(C)(C(N)=O)c1ccccc1

conformer	shape	energy above the lowest (kJ/mol)
1	C1-C2-C4-N5 -81°; C2-C4-N5-H19 -176°; C1-C2-C7-C8 175°	0.0
2	C1-C2-C4-N5 -129°; C2-C4-N5-H19 11°; C1-C2-C7-C8 11°	10.9

### CC(=O)c1ccc2[nH]cnc2c1NN

conformer	shape	energy above the lowest (kJ/mol)
1	C1-C2-C4-C5 -1°; C11-C12-N13-N14 8°; C12-N13-N14-H23 -57°; hydrogen bond N13-H···O3 1.83 Å	0.0
2	C1-C2-C4-C5 -132°; C11-C12-N13-N14 -139°; C12-N13-N14-H23 -153°	24.6
3	C1-C2-C4-C5 130°; C11-C12-N13-N14 133°; C12-N13-N14-H23 -26°	25.2

### CC(C)(C/C=N\O)[C@H]1Cc2n[nH]nc2N1

conformer	shape	energy above the lowest (kJ/mol)
1	C1-C2-C4-C5 175°; C2-C4-C5-N6 103°; C5-N6-O7-H25 177°; C1-C2-C8-C9 -64°; hydrogen bond N15-H···O7 2.15 Å	0.0
2	C1-C2-C4-C5 -165°; C2-C4-C5-N6 -109°; C5-N6-O7-H25 -176°; C1-C2-C8-C9 57°; hydrogen bond N15-H···O7 2.14 Å	7.3
3	C1-C2-C4-C5 -170°; C2-C4-C5-N6 -106°; C5-N6-O7-H25 -178°; C1-C2-C8-C9 -56°	8.5
4	C1-C2-C4-C5 61°; C2-C4-C5-N6 100°; C5-N6-O7-H25 178°; C1-C2-C8-C9 -63°	10.6
5	C1-C2-C4-C5 58°; C2-C4-C5-N6 100°; C5-N6-O7-H25 178°; C1-C2-C8-C9 57°	11.3

### CN(C)[C@H]1C[C@]2(CC(=O)c3cccc(F)c3[N+](=O)[O-])CNC[C@H]2N1

conformer	shape	energy above the lowest (kJ/mol)
1	C1-N2-C4-C5 -169°; C5-C6-C7-C8 -61°; C6-C7-C8-O9 -19°; C7-C8-C10-C11 -58°; C14-C16-N17-O18 -51°	0.0
2	C1-N2-C4-C5 73°; C5-C6-C7-C8 -60°; C6-C7-C8-O9 -63°; C7-C8-C10-C11 -137°; C14-C16-N17-O18 50°	1.9
3	C1-N2-C4-C5 70°; C5-C6-C7-C8 -80°; C6-C7-C8-O9 57°; C7-C8-C10-C11 38°; C14-C16-N17-O18 -114°	6.2
4	C1-N2-C4-C5 173°; C5-C6-C7-C8 -61°; C6-C7-C8-O9 -16°; C7-C8-C10-C11 32°; C14-C16-N17-O18 66°	7.2
5	C1-N2-C4-C5 -59°; C5-C6-C7-C8 -60°; C6-C7-C8-O9 -22°; C7-C8-C10-C11 -156°; C14-C16-N17-O18 -108°	10.5

### CN(C)[C@H]1C[C@]2(CC(=O)c3cccc(F)c3[N+](=O)[O-])CNC[C@@H]2N1

conformer	shape	energy above the lowest (kJ/mol)
1	C1-N2-C4-C5 177°; C5-C6-C7-C8 171°; C6-C7-C8-O9 -89°; C7-C8-C10-C11 22°; C14-C16-N17-O18 77°	0.0
2	C1-N2-C4-C5 177°; C5-C6-C7-C8 80°; C6-C7-C8-O9 -68°; C7-C8-C10-C11 -26°; C14-C16-N17-O18 108°	0.2
3	C1-N2-C4-C5 73°; C5-C6-C7-C8 -60°; C6-C7-C8-O9 -67°; C7-C8-C10-C11 -130°; C14-C16-N17-O18 -134°	0.4
4	C1-N2-C4-C5 73°; C5-C6-C7-C8 -59°; C6-C7-C8-O9 -18°; C7-C8-C10-C11 36°; C14-C16-N17-O18 65°	2.1
5	C1-N2-C4-C5 177°; C5-C6-C7-C8 61°; C6-C7-C8-O9 11°; C7-C8-C10-C11 -43°; C14-C16-N17-O18 -60°	3.0